# Calculated torsional energies (isolated molecules, the rest relaxed at each angle, atoms numbered as in the SMILES, hydrogens last, machine-learned potential, ±0.1 kcal/mol)

## C=C=CCOC

C3-C4-O5-C6 angle (degrees),relative energy (kcal/mol)
-150,1.6
-120,2.7
-90,0.7
-60,0.2
-30,3.2
0,5.4
30,3.2
60,0.2
90,0.7
120,2.7
150,1.6
180,0.6

## C#CCC(N)=O

C2-C3-C4-N5 angle (degrees),relative energy (kcal/mol)
-150,3.8
-120,3.7
-90,2.9
-60,1.6
-30,0.4
0,0.0
30,0.4
60,1.6
90,2.9
120,3.7
150,3.8
180,3.8

## N#C/C=C/C=C=O

C3-C4-C5-C6 angle (degrees),relative energy (kcal/mol)
-150,1.6
-120,5.6
-90,7.2
-60,4.5
-30,2.2
0,1.6
30,2.2
60,4.5
90,7.2
120,5.6
150,1.6
180,0.0